## Reaction energies (calculated, gas phase, 298.15 K, machine-learned potential, ±2 kJ/mol)

reaction                                                             ΔH (kJ/mol)
CCCSCC#N + OO (hydrogen peroxide) = CCCS(=O)CC#N + O (water)         -213
CCCSCC#N + ClCl (chlorine) = CC(Cl)CSCC#N + Cl (hydrogen chloride)   -128
CCCSCC#N + ClCl (chlorine) = N#CCSCCCCl + Cl (hydrogen chloride)     -117
CCCSCC#N + C (methane) = CC#N (acetonitrile) + CCCSC                 2
C#CC(CC#N)C(=O)O + O (water) = C#CC(CC(N)=O)C(=O)O                   -86
C#CC(CC#N)C(=O)O = C#CCCC#N + O=C=O (carbon dioxide)                 -44
C#CC(CC#N)C(=O)O + CN (methylamine) = C#CC(CC#N)C(=O)NC + O (water)  -45
C#CC(CC#N)C(=O)O + [H][H] (hydrogen) = C=CC(CC#N)C(=O)O              -181